**Computed tautomeric equilibria (isolated molecules, 298.15 K, ±1.7 kJ/mol)**

| tautomer A | tautomer B | ΔH (A to B) (kJ/mol) | ΔG (A to B) (kJ/mol) | B at equilibrium (%) |
| --- | --- | --- | --- | --- |
| O=CC1CCCCC1O | OC=C1CCCCC1O | 32.9 | 32.1 | <1 |
| CC(=O)NC1CCNC1 | CC(O)=NC1CCNC1 | 41.1 | 49.3 | <1 |
| CC(=O)NC1CCNC1 | C=C(O)NC1CCNC1 | 101.4 | 110.5 | <1 |
| C=CCCCCCC=O | C=CCCCCC=CO | 35.5 | 40.8 | <1 |
| CSC=C(O)CCC#N | CSCC(=O)CCC#N | -26.0 | -26.1 | >99 |
| CSC=C(O)CCC#N | CSCC(O)=CCC#N | 11.0 | 11.0 | 1 |
| NC(=O)C1CCC(=O)O1 | NC(O)=C1CCC(=O)O1 | 107.1 | 105.9 | <1 |
| NC(=O)C1CCC(=O)O1 | N=C(O)C1CC=C(O)O1 | 156.4 | 155.1 | <1 |
| NC(=O)C1CCC(=O)O1 | NC(=O)C1CC=C(O)O1 | 105.8 | 102.9 | <1 |
| NC(=O)C1CCC(=O)O1 | N=C(O)C1CCC(=O)O1 | 54.0 | 55.4 | <1 |
| CC(=O)CCCO | CC(O)=CCCO | 38.0 | 40.3 | <1 |
| CC(=O)CCCO | C=C(O)CCCO | 51.0 | 55.7 | <1 |